Conformers of CS[C@@H]1CCCO[C@H]1C=O (computed, gas phase, atoms numbered as in the SMILES, hydrogens last, ±0.004 eV)

{"conformer": "1", "shape": "C1-S2-C3-C4 75°; O7-C8-C9-O10 -126°; S2 on C3 equatorial; C9 on C8 equatorial", "delta_e_ev": 0.000}
{"conformer": "2", "shape": "C1-S2-C3-C4 -130°; O7-C8-C9-O10 117°; S2 on C3 equatorial; C9 on C8 equatorial", "delta_e_ev": 0.002}
{"conformer": "3", "shape": "C1-S2-C3-C4 -152°; O7-C8-C9-O10 -141°; S2 on C3 equatorial; C9 on C8 equatorial", "delta_e_ev": 0.008}
{"conformer": "4", "shape": "C1-S2-C3-C4 60°; O7-C8-C9-O10 7°; S2 on C3 equatorial; C9 on C8 equatorial", "delta_e_ev": 0.104}
{"conformer": "5", "shape": "C1-S2-C3-C4 -166°; O7-C8-C9-O10 164°", "delta_e_ev": 0.147}